Reaction enthalpies from bond strengths (computed, gas phase, 298.15 K, bond dissociation enthalpies in kcal/mol, ±0.6 kcal/mol)

O=C(Oc1ccccc1)C(=O)[N+](=O)[O-] + S (hydrogen sulfide) -> O=C(S)C(=O)[N+](=O)[O-] + Oc1ccccc1 (phenol): ΔH 3.9 kcal/mol
  broken: C-O in O=C(Oc1ccccc1)C(=O)[N+](=O)[O-] 67.3, S-H in S (hydrogen sulfide) 90.9
  formed: C-S in O=C(S)C(=O)[N+](=O)[O-] 66.7, O-H in Oc1ccccc1 (phenol) 87.6